## Conformers of O/N=C/[C@H]1CCO[C@@H]2SCC[C@H]12 (calculated, isolated molecules, atoms numbered as in the SMILES, hydrogens last, machine-learned potential, ±0.1 kcal/mol)

| conformer | shape | ΔE (kcal/mol) |
| --- | --- | --- |
| 1 | H13-O1-N2-C3 179°; N2-C3-C4-C5 122°; C3 on C4 equatorial; S9 on C8 axial; C11 on C12 equatorial | 0.00 |
| 2 | H13-O1-N2-C3 -179°; N2-C3-C4-C5 -115°; C3 on C4 equatorial; S9 on C8 axial; C11 on C12 equatorial | 0.78 |
| 3 | H13-O1-N2-C3 180°; N2-C3-C4-C5 -120°; C3 on C4 axial; S9 on C8 equatorial; C11 on C12 axial | 1.39 |
| 4 | H13-O1-N2-C3 180°; N2-C3-C4-C5 6°; C3 on C4 axial; S9 on C8 equatorial; C11 on C12 axial | 1.68 |